# Computed conformers (gas phase, atoms numbered as in the SMILES, hydrogens last, from a machine-learned potential, ±0.004 eV)

## C=C/C=C(/Cl)C(=O)c1ccc(OC)cc1

conformer: shape, energy above the lowest (eV)
- 1: C1-C2-C3-C4 -179°; C3-C4-C6-O7 -52°; C4-C6-C8-C9 -17°; C10-C11-O12-C13 0°, 0.000
- 2: C1-C2-C3-C4 -177°; C3-C4-C6-O7 -54°; C4-C6-C8-C9 167°; C10-C11-O12-C13 180°, 0.000
- 3: C1-C2-C3-C4 178°; C3-C4-C6-O7 50°; C4-C6-C8-C9 -163°; C10-C11-O12-C13 1°, 0.002
- 4: C1-C2-C3-C4 -178°; C3-C4-C6-O7 -54°; C4-C6-C8-C9 -17°; C10-C11-O12-C13 180°, 0.002

## C=C/C=C(/Cl)C(=O)c1ccccc1

- 1: C1-C2-C3-C4 178°; C3-C4-C6-O7 48°; C4-C6-C8-C9 23°, 0.000
- 2: C1-C2-C3-C4 -179°; C3-C4-C6-O7 -120°; C4-C6-C8-C9 -167°, 0.035
- 3: C1-C2-C3-C4 -39°; C3-C4-C6-O7 112°; C4-C6-C8-C9 169°, 0.147
- 4: C1-C2-C3-C4 40°; C3-C4-C6-O7 70°; C4-C6-C8-C9 12°, 0.169

## C=C/C=C(\Cl)C(=O)c1ccccc1

- 1: C1-C2-C3-C4 -180°; C3-C4-C6-O7 -153°; C4-C6-C8-C9 -145°, 0.000
- 2: C1-C2-C3-C4 -179°; C3-C4-C6-O7 33°; C4-C6-C8-C9 30°, 0.020
- 3: C1-C2-C3-C4 20°; C3-C4-C6-O7 -150°; C4-C6-C8-C9 38°, 0.173
- 4: C1-C2-C3-C4 22°; C3-C4-C6-O7 38°; C4-C6-C8-C9 30°, 0.188
- 5: C1-C2-C3-C4 10°; C3-C4-C6-O7 -32°; C4-C6-C8-C9 152°, 0.192

## C=C/C=C(/Cl)C(=O)c1ccco1

- 1: C1-C2-C3-C4 -178°; C3-C4-C6-O7 -48°; C4-C6-C8-C9 170°, 0.000
- 2: C1-C2-C3-C4 180°; C3-C4-C6-O7 0°; C4-C6-C8-C9 -1°, 0.067
- 3: C1-C2-C3-C4 -39°; C3-C4-C6-O7 109°; C4-C6-C8-C9 -5°, 0.148

## C=C/C=C(/Cl)C(=O)c1ccncc1

- 1: C1-C2-C3-C4 178°; C3-C4-C6-O7 46°; C4-C6-C8-C9 26°, 0.000
- 2: C1-C2-C3-C4 -40°; C3-C4-C6-O7 117°; C4-C6-C8-C9 -15°, 0.150
- 3: C1-C2-C3-C4 42°; C3-C4-C6-O7 68°; C4-C6-C8-C9 -168°, 0.178

## C=C/C=C(\Cl)C=O

- 1: C1-C2-C3-C4 -180°; C3-C4-C6-O7 -180°, 0.000
- 2: C1-C2-C3-C4 1°; C3-C4-C6-O7 -180°, 0.155